**Vibrations (computed, gas phase, harmonic)**

**CC(=O)CC(C)(C)C#C[C@H](O)c1nc(/C(F)=C\C=N\O)c(F)s1, C15H16F2N2O3S**

Frequencies (harmonic, cm-1): 2, 10, 22, 29, 54, 67, 83, 99, 113, 114, 137, 144, 151, 162, 175, 180, 194, 211, 251, 270, 276, 292, 310, 316, 332, 354, 368, 393, 395, 413, 421, 432, 464, 492, 512, 521, 531, 539, 561, 570, 586, 614, 648, 685, 709, 724, 730, 765, 820, 870, 886, 899, 946, 960, 976, 984, 995, 1014, 1027, 1048, 1057, 1110, 1155, 1168, 1198, 1199, 1216, 1227, 1241, 1262, 1264, 1285, 1299, 1313, 1322, 1353, 1398, 1404, 1421, 1424, 1440, 1456, 1470, 1479, 1484, 1491, 1498, 1506, 1520, 1560, 1578, 1648, 1705, 1758, 2311, 3034, 3038, 3042, 3042, 3048, 3109, 3112, 3115, 3119, 3127, 3130, 3166, 3189, 3198, 3704, 3842
Zero-point energy: 183.1 kcal/mol
Entropy at 298.15 K (vibrations below 60 cm^-1 counted as 60): 694.6 J/(mol K)
Rotational constants (GHz): 0.317, 0.119, 0.097

**CC(=O)CC(C)(C)[C@H]1CC[C@H]1N(C)c1[nH]nc(N(C)N)c1O, C15H27N5O2**

Frequencies (harmonic, cm-1): 14, 33, 47, 64, 71, 89, 114, 124, 133, 146, 172, 177, 187, 207, 215, 224, 235, 237, 255, 268, 282, 294, 307, 318, 329, 338, 354, 370, 375, 390, 422, 442, 450, 467, 490, 504, 522, 593, 606, 633, 650, 667, 702, 733, 739, 745, 750, 806, 815, 846, 896, 929, 930, 952, 954, 965, 976, 996, 1005, 1029, 1033, 1054, 1070, 1081, 1096, 1107, 1146, 1147, 1159, 1171, 1176, 1190, 1196, 1208, 1218, 1233, 1251, 1256, 1267, 1279, 1287, 1294, 1303, 1315, 1320, 1338, 1378, 1383, 1390, 1396, 1402, 1412, 1424, 1449, 1451, 1458, 1461, 1470, 1480, 1485, 1490, 1491, 1497, 1499, 1500, 1503, 1508, 1511, 1527, 1543, 1568, 1675, 1700, 1770, 2967, 2977, 2985, 2991, 3024, 3027, 3030, 3042, 3062, 3076, 3082, 3089, 3095, 3099, 3099, 3106, 3122, 3129, 3133, 3150, 3156, 3160, 3162, 3385, 3552, 3634, 3689
Zero-point energy: 266.8 kcal/mol
Entropy at 298.15 K (vibrations below 60 cm^-1 counted as 60): 664.4 J/(mol K)
Rotational constants (GHz): 0.468, 0.202, 0.182